**Vibrations of O=C[C@@H](F)CCCl, C4H6ClFO (computed, gas phase, harmonic)**

Vibrational wavenumbers, cm⁻¹: 50, 71, 115, 193, 237, 356, 438, 470, 603, 694, 790, 878, 957, 1031, 1082, 1094, 1139, 1202, 1248, 1316, 1336, 1354, 1405, 1415, 1470, 1496, 1790, 2961, 3049, 3067, 3103, 3118, 3167
Zero-point energy: 255.4 kJ/mol
Entropy at 298.15 K (vibrations below 60 cm^-1 counted as 60): 373.9 J/(mol K)
Rotational constants (GHz): 3.688, 1.121, 1.000